# Geometry and vibrations, calculated (gas phase, Å, at the energy minimum)

## N[C@@H](C(=O)O)C(=O)NC[N+](=O)[O-], C4H7N3O5

Vibrational wavenumbers, cm⁻¹: 41, 48, 57, 82, 109, 194, 270, 306, 321, 347, 354, 384, 488, 556, 570, 601, 635, 670, 723, 740, 817, 890, 897, 901, 912, 985, 1097, 1125, 1164, 1211, 1264, 1270, 1279, 1308, 1360, 1388, 1407, 1452, 1470, 1584, 1636, 1660, 1772, 1823, 3066, 3128, 3199, 3434, 3487, 3510, 3605
Zero-point energy: 88.1 kcal/mol
Entropy at 298.15 K (vibrations below 60 cm^-1 counted as 60): 449.0 J/(mol K)
Rotational constants (GHz): 1.664, 0.591, 0.525

19
C4H7N3O5
N -1.592 2.019 -0.186
C -0.453 1.277 -0.690
C 0.860 1.848 -0.129
O 1.939 1.410 -0.447
O 0.691 2.856 0.703
C -0.592 -0.209 -0.342
O -1.626 -0.651 0.112
N 0.499 -0.975 -0.621
C 0.523 -2.306 -0.158
N 0.755 -2.397 1.348
O 0.741 -3.528 1.800
O 0.940 -1.371 1.971
H -2.239 1.363 0.243
H -2.081 2.499 -0.926
H -0.357 1.340 -1.775
H -0.284 2.968 0.760
H 1.368 -0.470 -0.747
H 1.335 -2.871 -0.602
H -0.428 -2.802 -0.315

## CP(C)N1CCCO1, C5H12NOP

Vibrational wavenumbers, cm⁻¹: 62, 91, 160, 188, 196, 219, 262, 300, 332, 415, 499, 599, 684, 714, 728, 828, 856, 865, 906, 915, 943, 956, 968, 996, 1066, 1111, 1152, 1214, 1228, 1272, 1303, 1322, 1330, 1359, 1381, 1458, 1470, 1472, 1484, 1491, 1513, 1530, 2998, 3007, 3029, 3039, 3077, 3108, 3116, 3119, 3125, 3130, 3138, 3141
Zero-point energy: 107.0 kcal/mol
Entropy at 298.15 K (vibrations below 60 cm^-1 counted as 60): 398.0 J/(mol K)
Rotational constants (GHz): 3.158, 1.214, 1.192

20
C5H12NOP
C -2.456 0.070 -1.153
P -0.713 0.539 -1.413
C -0.619 1.957 -0.246
N 0.041 -0.754 -0.566
C 1.517 -0.759 -0.593
C 1.906 -1.240 0.796
C 0.796 -0.617 1.617
O -0.369 -0.848 0.841
H -2.657 -0.859 -1.681
H -2.675 -0.060 -0.094
H -3.097 0.850 -1.565
H -1.003 1.691 0.738
H -1.213 2.776 -0.653
H 0.409 2.307 -0.158
H 1.856 -1.421 -1.386
H 1.929 0.239 -0.771
H 2.901 -0.911 1.088
H 1.849 -2.325 0.860
H 0.967 0.456 1.757
H 0.630 -1.090 2.582

## CC(=O)N[C@@H]1CCN[C@@H](NC(=O)N[C@@]2(P(C)C)CCCCS2)C1, C15H29N4O2PS

Vibrational wavenumbers, cm⁻¹: 12, 14, 33, 44, 48, 60, 75, 80, 87, 99, 100, 135, 137, 168, 189, 191, 206, 209, 224, 242, 254, 277, 283, 286, 306, 323, 329, 361, 364, 385, 394, 407, 416, 448, 468, 498, 514, 530, 536, 539, 625, 629, 639, 686, 692, 707, 724, 744, 767, 776, 801, 823, 841, 844, 847, 870, 878, 893, 908, 921, 934, 944, 961, 972, 972, 1005, 1019, 1023, 1044, 1060, 1079, 1084, 1091, 1114, 1138, 1143, 1157, 1173, 1184, 1197, 1208, 1217, 1243, 1253, 1260, 1273, 1292, 1302, 1310, 1320, 1321, 1325, 1346, 1356, 1368, 1370, 1374, 1397, 1401, 1404, 1416, 1421, 1465, 1468, 1474, 1479, 1479, 1480, 1482, 1486, 1493, 1495, 1496, 1499, 1507, 1510, 1529, 1542, 1549, 1739, 1765, 2936, 3003, 3014, 3028, 3032, 3034, 3038, 3053, 3055, 3057, 3060, 3080, 3092, 3101, 3102, 3103, 3106, 3117, 3118, 3121, 3128, 3131, 3142, 3144, 3147, 3543, 3599, 3611, 3648
Zero-point energy: 281.1 kcal/mol
Entropy at 298.15 K (vibrations below 60 cm^-1 counted as 60): 723.6 J/(mol K)
Rotational constants (GHz): 0.350, 0.109, 0.101

52
C15H29N4O2PS
C -0.722 0.410 6.020
C 0.030 -0.122 4.825
O 0.052 -1.311 4.552
N 0.667 0.806 4.065
C 1.446 0.429 2.903
C 2.866 0.010 3.272
C 3.644 -0.346 2.016
N 3.634 0.789 1.098
C 2.314 1.198 0.675
N 1.657 0.175 -0.148
C 0.591 0.551 -0.939
O 0.304 1.715 -1.140
N -0.107 -0.527 -1.450
C -1.087 -0.448 -2.515
P -1.993 -2.084 -2.672
C -2.698 -2.241 -0.981
C -0.621 -3.297 -2.528
C -2.159 0.648 -2.291
C -1.980 1.909 -3.131
C -2.198 1.657 -4.624
C -1.631 0.312 -5.086
S -0.194 -0.198 -4.111
C 1.480 1.571 1.899
H -0.605 1.483 6.157
H -0.370 -0.108 6.909
H -1.777 0.178 5.895
H 0.662 1.766 4.357
H 0.933 -0.433 2.471
H 3.362 0.842 3.777
H 2.828 -0.840 3.953
H 4.680 -0.570 2.263
H 3.220 -1.262 1.577
H 4.205 0.597 0.286
H 2.406 2.070 0.032
H 1.605 -0.747 0.254
H 0.409 -1.392 -1.438
H -1.951 -2.068 -0.206
H -3.099 -3.248 -0.871
H -3.519 -1.538 -0.848
H -0.144 -3.308 -1.545
H 0.119 -3.102 -3.304
H -1.032 -4.291 -2.701
H -2.158 0.898 -1.231
H -3.140 0.217 -2.519
H -2.687 2.664 -2.782
H -0.982 2.300 -2.956
H -3.266 1.670 -4.856
H -1.737 2.466 -5.191
H -2.373 -0.482 -5.003
H -1.298 0.344 -6.122
H 1.938 2.449 2.361
H 0.475 1.838 1.576

## C[C@@H]1N[C@@H](NN)[C@@H](OC(=O)c2nnncc2C(F)F)CCS1, C11H16F2N6O2S

Vibrational wavenumbers, cm⁻¹: 10, 23, 35, 46, 61, 82, 90, 118, 124, 150, 167, 172, 201, 220, 235, 255, 266, 286, 293, 300, 314, 334, 358, 371, 395, 404, 433, 504, 529, 535, 550, 577, 588, 648, 672, 698, 700, 726, 754, 780, 804, 828, 840, 873, 892, 916, 921, 947, 963, 974, 980, 989, 1038, 1050, 1081, 1101, 1105, 1118, 1125, 1134, 1165, 1180, 1201, 1208, 1234, 1238, 1246, 1302, 1313, 1316, 1329, 1335, 1339, 1344, 1375, 1380, 1388, 1404, 1410, 1413, 1420, 1430, 1470, 1478, 1485, 1498, 1502, 1524, 1592, 1604, 1684, 1775, 3014, 3033, 3038, 3049, 3074, 3086, 3105, 3109, 3114, 3148, 3152, 3224, 3474, 3494, 3532, 3582
Zero-point energy: 185.1 kcal/mol
Entropy at 298.15 K (vibrations below 60 cm^-1 counted as 60): 632.0 J/(mol K)
Rotational constants (GHz): 0.409, 0.164, 0.139

38
C11H16F2N6O2S
C 3.500 -0.125 -2.103
C 2.119 0.375 -1.721
N 1.149 -0.634 -2.077
C -0.255 -0.301 -2.197
N -0.913 -1.601 -2.262
N -2.322 -1.468 -2.430
C -0.804 0.602 -1.089
O -0.190 0.197 0.162
C -0.941 0.275 1.244
O -2.099 0.614 1.297
C -0.177 -0.123 2.476
N 1.114 0.213 2.510
N 1.842 -0.061 3.580
N 1.322 -0.679 4.623
C 0.030 -1.024 4.614
C -0.798 -0.759 3.541
C -2.245 -1.178 3.526
F -2.541 -1.812 4.686
F -2.437 -2.066 2.519
C -0.673 2.105 -1.291
C 0.729 2.687 -1.232
S 1.872 2.034 -2.469
H 3.592 -0.200 -3.187
H 3.662 -1.112 -1.672
H 4.265 0.555 -1.741
H 2.070 0.547 -0.646
H 1.422 -1.100 -2.932
H -0.499 0.213 -3.133
H -0.669 -2.126 -1.430
H -2.814 -1.569 -1.550
H -2.627 -2.214 -3.038
H -1.869 0.391 -1.023
H -0.328 -1.526 5.500
H -2.933 -0.349 3.391
H -1.290 2.595 -0.533
H -1.122 2.328 -2.261
H 0.681 3.762 -1.406
H 1.176 2.536 -0.249

## C[C@@H]1N[C@@H](NN)[C@H](OC(=O)c2nnncc2C(F)F)CCS1, C11H16F2N6O2S

Vibrational wavenumbers, cm⁻¹: 17, 24, 36, 55, 74, 88, 96, 104, 126, 141, 151, 159, 195, 217, 228, 246, 268, 288, 296, 308, 311, 345, 351, 372, 397, 408, 439, 479, 498, 532, 563, 563, 589, 630, 644, 696, 700, 737, 741, 759, 831, 843, 858, 878, 898, 908, 919, 959, 969, 980, 1009, 1016, 1042, 1061, 1066, 1082, 1119, 1120, 1125, 1138, 1156, 1176, 1184, 1194, 1233, 1236, 1238, 1251, 1292, 1313, 1316, 1335, 1341, 1355, 1363, 1382, 1394, 1402, 1407, 1412, 1419, 1434, 1478, 1483, 1490, 1496, 1507, 1534, 1591, 1605, 1690, 1776, 2958, 3042, 3048, 3049, 3078, 3088, 3099, 3108, 3123, 3138, 3152, 3224, 3407, 3533, 3564, 3565
Zero-point energy: 184.9 kcal/mol
Entropy at 298.15 K (vibrations below 60 cm^-1 counted as 60): 634.3 J/(mol K)
Rotational constants (GHz): 0.495, 0.133, 0.109

38
C11H16F2N6O2S
C -0.158 4.904 -0.090
C -0.073 3.417 -0.392
N 0.956 2.793 0.416
C 0.761 1.428 0.841
N -0.133 1.421 1.989
N 0.418 2.016 3.159
C 0.158 0.494 -0.208
O 0.325 -0.834 0.362
C -0.516 -1.755 -0.077
O -1.344 -1.607 -0.942
C -0.352 -3.062 0.647
N -0.010 -2.986 1.934
N 0.090 -4.086 2.660
N -0.136 -5.275 2.135
C -0.481 -5.379 0.847
C -0.613 -4.275 0.026
C -0.971 -4.403 -1.432
F 0.057 -3.930 -2.180
F -1.129 -5.712 -1.742
C 0.797 0.572 -1.586
C 0.038 1.518 -2.509
S 0.236 3.286 -2.192
H -0.364 5.041 0.969
H 0.789 5.392 -0.321
H -0.944 5.377 -0.676
H -1.025 2.943 -0.154
H 1.867 2.935 0.004
H 1.758 1.037 1.095
H -0.364 0.466 2.235
H 1.391 1.733 3.269
H 0.434 3.013 2.989
H -0.915 0.671 -0.285
H -0.651 -6.381 0.485
H -1.873 -3.864 -1.704
H 1.847 0.859 -1.510
H 0.757 -0.423 -2.031
H -1.022 1.260 -2.499
H 0.393 1.397 -3.532